## Computed conformers (gas phase, atoms numbered as in the SMILES, hydrogens last, machine-learned potential, ±0.1 kcal/mol)

### C#CCc1cccc(/C=C\C(=O)OC)c1

{"conformer": "1", "shape": "C2-C3-C4-C5 7°; C7-C8-C9-C10 -173°; C9-C10-C11-O12 -6°; C10-C11-O13-C14 -180°", "energy_above_the_lowest_kcal_per_mol": 0.00}
{"conformer": "2", "shape": "C2-C3-C4-C5 8°; C7-C8-C9-C10 -159°; C9-C10-C11-O12 -10°; C10-C11-O13-C14 -179°", "energy_above_the_lowest_kcal_per_mol": 0.09}
{"conformer": "3", "shape": "C2-C3-C4-C5 106°; C7-C8-C9-C10 -142°; C9-C10-C11-O12 -141°; C10-C11-O13-C14 -178°", "energy_above_the_lowest_kcal_per_mol": 0.88}
{"conformer": "4", "shape": "C2-C3-C4-C5 89°; C7-C8-C9-C10 -144°; C9-C10-C11-O12 -130°; C10-C11-O13-C14 -176°", "energy_above_the_lowest_kcal_per_mol": 0.88}

### C#CCc1cccc(/C=C/C(C)(C)C)c1

{"conformer": "1", "shape": "C2-C3-C4-C5 -171°; C7-C8-C9-C10 -12°; C9-C10-C11-C12 -120°", "energy_above_the_lowest_kcal_per_mol": 0.00}
{"conformer": "2", "shape": "C2-C3-C4-C5 -11°; C7-C8-C9-C10 -7°; C9-C10-C11-C12 122°", "energy_above_the_lowest_kcal_per_mol": 0.04}
{"conformer": "3", "shape": "C2-C3-C4-C5 60°; C7-C8-C9-C10 7°; C9-C10-C11-C12 119°", "energy_above_the_lowest_kcal_per_mol": 0.43}
{"conformer": "4", "shape": "C2-C3-C4-C5 -108°; C7-C8-C9-C10 -8°; C9-C10-C11-C12 -121°", "energy_above_the_lowest_kcal_per_mol": 0.44}
{"conformer": "5", "shape": "C2-C3-C4-C5 96°; C7-C8-C9-C10 -161°; C9-C10-C11-C12 122°", "energy_above_the_lowest_kcal_per_mol": 0.49}

### C#CCc1cccc(/C=C\C(C)(C)C)c1

{"conformer": "1", "shape": "C2-C3-C4-C5 -154°; C7-C8-C9-C10 118°; C9-C10-C11-C12 97°", "energy_above_the_lowest_kcal_per_mol": 0.00}
{"conformer": "2", "shape": "C2-C3-C4-C5 3°; C7-C8-C9-C10 -111°; C9-C10-C11-C12 148°", "energy_above_the_lowest_kcal_per_mol": 0.43}
{"conformer": "3", "shape": "C2-C3-C4-C5 -1°; C7-C8-C9-C10 115°; C9-C10-C11-C12 -143°", "energy_above_the_lowest_kcal_per_mol": 0.45}
{"conformer": "4", "shape": "C2-C3-C4-C5 -152°; C7-C8-C9-C10 79°; C9-C10-C11-C12 27°", "energy_above_the_lowest_kcal_per_mol": 0.50}
{"conformer": "5", "shape": "C2-C3-C4-C5 -41°; C7-C8-C9-C10 80°; C9-C10-C11-C12 143°", "energy_above_the_lowest_kcal_per_mol": 0.68}

### C#CCc1cccc(/C=C\C(F)F)c1

{"conformer": "1", "shape": "C2-C3-C4-C5 -159°; C7-C8-C9-C10 144°; C9-C10-C11-F12 -142°", "energy_above_the_lowest_kcal_per_mol": 0.00}
{"conformer": "2", "shape": "C2-C3-C4-C5 -8°; C7-C8-C9-C10 141°; C9-C10-C11-F12 -144°", "energy_above_the_lowest_kcal_per_mol": 0.21}
{"conformer": "3", "shape": "C2-C3-C4-C5 113°; C7-C8-C9-C10 38°; C9-C10-C11-F12 -99°", "energy_above_the_lowest_kcal_per_mol": 0.77}
{"conformer": "4", "shape": "C2-C3-C4-C5 -68°; C7-C8-C9-C10 39°; C9-C10-C11-F12 143°", "energy_above_the_lowest_kcal_per_mol": 0.78}
{"conformer": "5", "shape": "C2-C3-C4-C5 98°; C7-C8-C9-C10 140°; C9-C10-C11-F12 -142°", "energy_above_the_lowest_kcal_per_mol": 0.85}